## Geometry and vibrations, computed (isolated molecules, Å, at the energy minimum)

### O=S(=O)(c1ccns1)[C@]12CC[C@]1(O)[C@H](C(F)F)[C@H](NO)N2, C10H13F2N3O4S2

34
O=S(=O)(c1ccns1)[C@]12CC[C@]1(O)[C@H](C(F)F)[C@H](NO)N2
O 0.129 -2.913 1.378
N -4.468 -0.546 -1.645
H -4.533 -2.502 -0.977
F 3.889 -0.942 0.214
H -1.099 -0.930 1.024
C 0.982 -0.774 1.437
H 2.698 0.554 1.720
C 2.023 0.292 0.908
O -0.184 1.066 -2.566
C -0.738 2.292 -0.050
H 1.111 -2.091 -0.079
H -1.382 2.462 -0.906
H -1.173 2.704 0.852
O 0.426 -1.145 -1.634
H 0.219 1.309 2.430
H 1.062 -0.850 2.520
C -2.490 -1.646 -1.112
H 0.569 -3.624 1.848
C -0.237 0.805 0.160
N -0.400 -0.212 1.148
C -2.016 -0.418 -1.502
O 0.777 1.957 1.982
C 0.777 2.674 -0.216
S -3.320 0.579 -1.955
H -1.867 -2.470 -0.796
S -0.331 0.076 -1.542
H 2.471 -0.536 -1.113
H 1.104 2.565 -1.244
C -3.901 -1.660 -1.214
C 1.057 1.449 0.671
C 2.935 -0.091 -0.239
H 1.101 3.618 0.209
N 1.232 -2.099 0.928
F 3.576 1.044 -0.639

Harmonic vibrations (cm^-1): 27, 42, 44, 62, 94, 101, 127, 142, 157, 184, 211, 227, 239, 266, 301, 309, 312, 326, 340, 350, 380, 410, 437, 438, 469, 500, 522, 535, 555, 574, 580, 588, 626, 647, 689, 706, 723, 768, 780, 827, 843, 848, 852, 855, 913, 920, 936, 937, 949, 1014, 1038, 1053, 1081, 1088, 1094, 1101, 1114, 1152, 1163, 1173, 1184, 1204, 1217, 1233, 1247, 1256, 1258, 1277, 1305, 1306, 1333, 1341, 1358, 1372, 1391, 1408, 1418, 1424, 1461, 1473, 1495, 1527, 1554, 3090, 3111, 3116, 3118, 3171, 3185, 3196, 3213, 3228, 3516, 3571, 3747, 3833
Zero-point energy: 157.1 kcal/mol
Entropy at 298.15 K (vibrations below 60 cm^-1 counted as 60): 590.4 J/(mol K)
Rotational constants (GHz): 0.470, 0.218, 0.192

### O=S(=O)(c1ccns1)[C@]12CC[C@]1(O)[C@H](C(F)F)[C@@H](NO)N2, C10H13F2N3O4S2

34
O=S(=O)(c1ccns1)[C@]12CC[C@]1(O)[C@H](C(F)F)[C@@H](NO)N2
H -2.842 -0.172 1.300
H -0.978 2.631 2.343
N -1.600 1.849 2.162
H 5.337 0.669 -2.450
C -2.842 0.159 -0.758
C -1.176 1.223 0.937
H 1.679 -2.003 -0.600
C 4.403 0.843 -1.937
C 0.913 -1.838 0.151
C -2.083 -0.015 0.534
H -0.821 -3.316 0.315
F -3.727 -0.869 -0.868
C 3.171 0.225 -2.260
O 0.415 -0.818 -2.517
C 2.196 0.673 -1.406
S 2.868 1.786 -0.302
H -1.087 -0.732 2.498
H 1.258 -2.134 1.134
S 0.503 0.226 -1.538
O -1.348 0.950 3.264
H -2.245 0.188 -1.665
O -0.890 -1.491 1.932
H -1.274 1.998 0.182
N 0.284 0.798 0.959
H 2.998 -0.483 -3.054
O -0.261 1.424 -1.738
H 0.544 0.560 1.911
C -0.532 -2.383 -0.157
C 0.261 -0.413 0.155
H -0.724 -2.393 -1.224
H -2.174 0.981 3.754
F -3.566 1.308 -0.699
N 4.382 1.688 -0.923
C -1.040 -1.121 0.565

Harmonic vibrations (cm^-1): 36, 41, 51, 66, 92, 114, 125, 150, 173, 187, 225, 230, 265, 271, 275, 307, 314, 360, 366, 375, 389, 411, 436, 468, 495, 512, 530, 566, 571, 584, 602, 620, 646, 686, 699, 726, 741, 774, 793, 826, 839, 846, 850, 878, 905, 912, 932, 944, 970, 1031, 1037, 1056, 1087, 1092, 1092, 1107, 1115, 1149, 1165, 1176, 1188, 1195, 1215, 1227, 1246, 1252, 1255, 1266, 1300, 1310, 1328, 1354, 1358, 1378, 1386, 1426, 1428, 1455, 1470, 1476, 1491, 1498, 1532, 3091, 3111, 3114, 3133, 3156, 3182, 3192, 3212, 3243, 3485, 3508, 3670, 3824
Zero-point energy: 157.6 kcal/mol
Entropy at 298.15 K (vibrations below 60 cm^-1 counted as 60): 583.1 J/(mol K)
Rotational constants (GHz): 0.464, 0.210, 0.192

### FC(F)(F)[C@H]1CCC[C@@H](C(F)(F)F)C1, C8H10F6

24
FC(F)(F)[C@H]1CCC[C@@H](C(F)(F)F)C1
F -2.494 -1.686 -1.604
F 0.707 2.825 -1.204
F -2.630 -2.493 0.387
F -3.129 -0.428 0.025
C 1.275 0.814 0.826
C -0.595 -0.761 1.427
C -2.277 -1.406 -0.313
C -0.445 0.181 -0.908
H -0.603 -0.035 -1.963
C 0.864 -0.391 1.663
H 1.656 -0.279 -0.986
H -1.078 1.031 -0.644
C -0.840 -1.024 -0.057
C 1.017 0.545 -0.655
C 1.420 1.729 -1.500
H 1.502 -1.243 1.409
F 1.246 1.490 -2.806
H 0.695 1.688 1.133
F 2.710 2.042 -1.328
H -0.866 -1.639 2.012
H 1.026 -0.179 2.720
H -0.252 -1.892 -0.369
H 2.326 1.049 0.984
H -1.236 0.061 1.752

Harmonic vibrations (cm^-1): 52, 56, 103, 119, 121, 208, 240, 259, 268, 311, 338, 384, 422, 461, 480, 486, 562, 567, 570, 600, 683, 710, 806, 833, 882, 888, 905, 954, 964, 1000, 1069, 1100, 1131, 1132, 1137, 1150, 1200, 1200, 1227, 1252, 1286, 1294, 1310, 1314, 1332, 1355, 1358, 1383, 1390, 1390, 1431, 1437, 1497, 1500, 1502, 1519, 3028, 3038, 3040, 3047, 3049, 3060, 3093, 3105, 3108, 3119
Zero-point energy: 114.1 kcal/mol
Entropy at 298.15 K (vibrations below 60 cm^-1 counted as 60): 464.4 J/(mol K)
Rotational constants (GHz): 1.223, 0.379, 0.327

### O=C(Nc1ccccc1)N[C@H]1CSCC[C@H]1/C=N/O, C13H17N3O2S

36
O=C(Nc1ccccc1)N[C@H]1CSCC[C@H]1/C=N/O
C 2.353 2.043 -0.015
H -0.773 -3.557 -4.066
C -0.010 3.315 -0.261
N 0.752 -2.381 0.070
H -1.387 2.730 1.280
C -0.101 0.740 2.627
H 0.873 -3.675 -2.223
H -3.049 -0.696 -1.838
C -0.919 -2.960 -3.177
N 1.253 -0.119 0.194
H -2.499 -0.882 3.249
H -1.450 -0.886 0.040
H 3.203 1.561 -0.496
H 0.522 0.370 3.438
C 0.468 1.723 1.652
C 0.005 -3.035 -2.142
O -1.600 -0.633 3.472
H 2.378 0.722 1.667
H 2.716 2.903 0.551
H 0.414 4.162 0.284
C -2.013 -2.107 -3.081
S 1.268 2.624 -1.336
C -0.175 -2.274 -0.988
H -2.723 -2.040 -3.892
N -1.284 0.298 2.471
H 0.735 0.005 -0.659
H 0.889 2.554 2.231
C -1.290 -1.441 -0.876
C 1.365 -1.356 0.757
C -2.192 -1.348 -1.929
H 1.013 -3.293 0.402
C -0.583 2.281 0.695
C 1.659 1.060 0.919
H -1.031 1.467 0.124
O 1.996 -1.572 1.780
H -0.783 3.700 -0.924

Harmonic vibrations (cm^-1): 21, 31, 36, 60, 68, 84, 90, 128, 162, 196, 209, 238, 285, 290, 326, 338, 364, 381, 391, 407, 413, 420, 450, 489, 510, 543, 620, 622, 652, 657, 687, 712, 727, 743, 765, 775, 808, 832, 859, 884, 937, 940, 955, 963, 980, 993, 1008, 1016, 1022, 1040, 1047, 1056, 1070, 1100, 1102, 1140, 1173, 1196, 1200, 1228, 1242, 1250, 1273, 1287, 1302, 1312, 1317, 1318, 1332, 1356, 1357, 1391, 1421, 1440, 1442, 1461, 1474, 1486, 1498, 1539, 1551, 1633, 1652, 1699, 1746, 3002, 3036, 3048, 3050, 3082, 3096, 3110, 3119, 3126, 3177, 3183, 3191, 3199, 3210, 3611, 3647, 3844
Zero-point energy: 184.3 kcal/mol
Entropy at 298.15 K (vibrations below 60 cm^-1 counted as 60): 575.5 J/(mol K)
Rotational constants (GHz): 0.414, 0.274, 0.230

### O=C(Nc1ccccc1)N[C@H]1CSCC[C@@H]1/C=N/O, C13H17N3O2S

36
O=C(Nc1ccccc1)N[C@H]1CSCC[C@@H]1/C=N/O
S -0.195 -1.342 -3.548
N -0.089 0.430 -0.992
C 2.032 1.927 1.572
C -1.492 -0.326 -2.798
H -1.527 -3.211 -2.879
C -1.350 -0.228 -1.284
C 0.164 0.895 0.273
H -5.636 -1.798 -1.430
C -0.535 -2.847 -2.605
H 4.877 3.601 2.353
C -1.446 -1.592 -0.577
C 3.920 3.120 2.498
N 1.456 1.353 0.427
H 1.998 1.449 -0.414
H -0.581 -3.563 -0.582
H 3.726 2.595 0.430
H -1.400 0.665 -3.241
N -3.803 -1.597 -1.151
C 2.109 2.449 3.917
H 0.488 1.402 2.963
H -2.984 -3.126 -0.070
C 3.341 3.073 3.762
H 0.579 -2.277 -0.864
H 0.196 -3.583 -2.937
H -2.149 0.405 -0.901
O -0.680 0.910 1.150
H -1.209 -1.403 0.474
C -0.430 -2.615 -1.105
H 0.685 0.142 -1.571
C 3.271 2.553 1.412
H 3.842 3.516 4.610
C -2.824 -2.179 -0.584
H -2.464 -0.737 -3.054
O -4.981 -2.341 -0.985
H 1.647 2.405 4.893
C 1.446 1.874 2.837

Harmonic vibrations (cm^-1): 21, 27, 39, 64, 72, 94, 110, 137, 150, 185, 223, 247, 257, 285, 304, 350, 358, 394, 407, 411, 414, 424, 466, 506, 511, 538, 606, 625, 651, 681, 702, 719, 743, 763, 771, 790, 813, 839, 843, 874, 915, 935, 949, 958, 982, 983, 996, 1003, 1015, 1045, 1047, 1061, 1081, 1110, 1124, 1141, 1172, 1175, 1194, 1200, 1221, 1255, 1276, 1285, 1298, 1312, 1319, 1334, 1346, 1357, 1370, 1388, 1404, 1442, 1466, 1471, 1475, 1488, 1522, 1538, 1572, 1645, 1655, 1704, 1757, 3029, 3042, 3045, 3077, 3082, 3096, 3098, 3113, 3142, 3162, 3186, 3195, 3210, 3255, 3574, 3632, 3844
Zero-point energy: 184.7 kcal/mol
Entropy at 298.15 K (vibrations below 60 cm^-1 counted as 60): 574.4 J/(mol K)
Rotational constants (GHz): 0.698, 0.151, 0.133

### O=C(Nc1ccccc1)N[C@H]1CSCC[C@@H]1/C=N\O, C13H17N3O2S

36
O=C(Nc1ccccc1)N[C@H]1CSCC[C@@H]1/C=N\O
H -2.063 0.258 -6.026
S 3.740 0.104 1.093
H 1.101 2.309 2.541
C -3.575 -0.157 -4.555
H -4.398 -0.080 -5.250
C 0.693 0.232 2.185
C -0.280 -0.802 -0.583
C 1.193 -0.966 1.356
C -1.451 -0.359 -2.746
H 1.257 -0.952 4.024
H -0.197 0.083 -4.436
H -1.175 1.876 4.825
C 1.496 1.514 1.908
H -0.343 0.415 1.897
O -0.706 1.562 4.048
C 2.988 1.361 2.157
C -3.806 -0.448 -3.217
H 2.972 -2.128 0.995
O -1.244 -1.155 0.071
H -4.818 -0.599 -2.866
H 0.608 -1.842 1.643
C -2.267 0.033 -4.989
C 2.670 -1.267 1.589
H 0.553 -0.272 -2.363
H 1.335 1.815 0.871
H -2.946 -0.784 -1.271
N 0.993 -0.772 -0.065
C -2.761 -0.552 -2.305
H 3.514 2.288 1.939
H 2.858 -1.496 2.637
C 0.685 -0.112 3.647
N 0.030 0.486 4.566
H 1.696 -0.210 -0.521
N -0.329 -0.420 -1.905
H 3.189 1.102 3.199
C -1.214 -0.067 -4.093

Harmonic vibrations (cm^-1): 20, 24, 41, 60, 68, 87, 113, 133, 170, 210, 233, 241, 249, 268, 329, 346, 355, 402, 413, 417, 436, 451, 499, 510, 538, 578, 621, 628, 663, 688, 695, 703, 738, 763, 772, 795, 829, 843, 853, 867, 885, 916, 926, 941, 969, 982, 985, 1004, 1014, 1043, 1050, 1055, 1086, 1111, 1126, 1151, 1172, 1175, 1198, 1200, 1218, 1252, 1272, 1294, 1301, 1313, 1334, 1337, 1344, 1355, 1362, 1379, 1392, 1411, 1466, 1473, 1476, 1491, 1524, 1538, 1575, 1646, 1654, 1701, 1760, 3042, 3048, 3061, 3070, 3077, 3102, 3112, 3121, 3161, 3168, 3186, 3195, 3210, 3256, 3578, 3633, 3843
Zero-point energy: 184.9 kcal/mol
Entropy at 298.15 K (vibrations below 60 cm^-1 counted as 60): 572.2 J/(mol K)
Rotational constants (GHz): 0.616, 0.161, 0.140